# Bonds broken and formed, calculated (gas phase, 298.15 K, bond dissociation enthalpies in kJ/mol, machine-learned potential, ±2 kJ/mol)

CC(C)c1ccc(OO)cc1 + C → COOc1ccc(C(C)C)cc1 + [H][H]
Broken: O-H in CC(C)c1ccc(OO)cc1 357.8, C-H in C 438.0
Formed: O-C in COOc1ccc(C(C)C)cc1 282.1, H-H in [H][H] 435.4
ΔH = 795.8 - 717.5 = 78.3 kJ/mol